## Computed reaction enthalpies from bond strengths (gas phase, 298.15 K, bond dissociation enthalpies in kcal/mol, machine-learned potential, ±0.6 kcal/mol)

COCNS(=O)(=O)c1cccc(N)c1 + C (methane) -> COCNS(C)(=O)=O + Nc1ccccc1 (aniline): ΔH 2.9 kcal/mol
  broken: S-C in COCNS(=O)(=O)c1cccc(N)c1 85.9, C-H in C (methane) 104.7
  formed: S-C in COCNS(C)(=O)=O 75.3, C-H in Nc1ccccc1 (aniline) 112.4